## Bonds broken and formed, calculated (gas phase, 298.15 K, bond dissociation enthalpies in kJ/mol, machine-learned potential, ±2 kJ/mol)

C=CCC1CC1OC(F)(F)F + N -> NC(F)(F)F + C=CCC1CC1O; broken C-O in C=CCC1CC1OC(F)(F)F 381.2, N-H in N 448.6; formed C-N in NC(F)(F)F 436.3, O-H in C=CCC1CC1O 386.3; ΔH 829.8 - 822.6 = 7.2 kJ/mol